Computed bond dissociation enthalpy by substituent (gas phase, 298.15 K, ±0.6 kcal/mol)

substituent      molecule                     product                              bond dissociation enthalpy (kcal/mol)
isopropyl        CCc1cc2ccc(C(C)C)cc2o1       CCc1cc2[c]cc(C(C)C)cc2o1 + [H]       113.0
mercapto         CCc1cc2ccc(S)cc2o1           CCc1cc2[c]cc(S)cc2o1 + [H]           113.2
hydroxy          CCc1cc2ccc(O)cc2o1           CCc1cc2[c]cc(O)cc2o1 + [H]           113.4
methylsulfonyl   CCc1cc2ccc(S(C)(=O)=O)cc2o1  CCc1cc2[c]cc(S(C)(=O)=O)cc2o1 + [H]  113.8
carboxy          CCc1cc2ccc(C(=O)O)cc2o1      CCc1cc2[c]cc(C(=O)O)cc2o1 + [H]      113.7
chloro           CCc1cc2ccc(Cl)cc2o1          CCc1cc2[c]cc(Cl)cc2o1 + [H]          113.5
bromo            CCc1cc2ccc(Br)cc2o1          CCc1cc2[c]cc(Br)cc2o1 + [H]          113.5
trifluoromethyl  CCc1cc2ccc(C(F)(F)F)cc2o1    CCc1cc2[c]cc(C(F)(F)F)cc2o1 + [H]    113.9
H                CCc1cc2ccccc2o1              CCc1cc2[c]cccc2o1 + [H]              113.2
tert-butyl       CCc1cc2ccc(C(C)(C)C)cc2o1    CCc1cc2[c]cc(C(C)(C)C)cc2o1 + [H]    113.0
cyano            CCc1cc2ccc(C#N)cc2o1         CCc1cc2[c]cc(C#N)cc2o1 + [H]         114.0
cyclopropyl      CCc1cc2ccc(C3CC3)cc2o1       CCc1cc2[c]cc(C3CC3)cc2o1 + [H]       113.1